# Conformers (calculated, isolated molecules, atoms numbered as in the SMILES, hydrogens last, ±0.1 kcal/mol)

## Cc1ccc([C@@H](CN)CC=O)cc1

conformer: shape, relative energy (kcal/mol)
- 1: C4-C5-C6-C7 107°; C5-C6-C7-N8 173°; C6-C7-N8-H22 65°; C5-C6-C9-C10 158°; C6-C9-C10-O11 -38°, 0.00
- 2: C4-C5-C6-C7 120°; C5-C6-C7-N8 -59°; C6-C7-N8-H22 -64°; C5-C6-C9-C10 163°; C6-C9-C10-O11 -6°, 0.27
- 3: C4-C5-C6-C7 124°; C5-C6-C7-N8 -57°; C6-C7-N8-H22 -59°; C5-C6-C9-C10 72°; C6-C9-C10-O11 11°, 0.34
- 4: C4-C5-C6-C7 107°; C5-C6-C7-N8 -62°; C6-C7-N8-H22 -177°; C5-C6-C9-C10 169°; C6-C9-C10-O11 122°, 0.77
- 5: C4-C5-C6-C7 116°; C5-C6-C7-N8 -60°; C6-C7-N8-H22 65°; C5-C6-C9-C10 61°; C6-C9-C10-O11 121°, 0.92

## Cc1ccc(C[C@@H](CC=O)CC(=O)O)cc1

- 1: C4-C5-C6-C7 72°; C5-C6-C7-C8 55°; C6-C7-C8-C9 62°; C7-C8-C9-O10 3°; C6-C7-C11-C12 71°, 0.00
- 2: C4-C5-C6-C7 -107°; C5-C6-C7-C8 68°; C6-C7-C8-C9 -166°; C7-C8-C9-O10 -109°; C6-C7-C11-C12 71°, 0.27
- 3: C4-C5-C6-C7 89°; C5-C6-C7-C8 -64°; C6-C7-C8-C9 -166°; C7-C8-C9-O10 3°; C6-C7-C11-C12 65°, 0.33
- 4: C4-C5-C6-C7 103°; C5-C6-C7-C8 173°; C6-C7-C8-C9 -170°; C7-C8-C9-O10 10°; C6-C7-C11-C12 -68°, 0.33
- 5: C4-C5-C6-C7 88°; C5-C6-C7-C8 -66°; C6-C7-C8-C9 -62°; C7-C8-C9-O10 123°; C6-C7-C11-C12 65°, 0.47

## Cc1ccc(C[C@@H](CC=O)CCO)cc1

- 1: C4-C5-C6-C7 -70°; C5-C6-C7-C8 178°; C6-C7-C8-C9 -169°; C7-C8-C9-O10 0°; C6-C7-C11-C12 99°; hydrogen bond O13-H···O10 2.09 Å, 0.00
- 2: C4-C5-C6-C7 66°; C5-C6-C7-C8 55°; C6-C7-C8-C9 65°; C7-C8-C9-O10 79°; C6-C7-C11-C12 173°; hydrogen bond O13-H···O10 2.03 Å, 0.26
- 3: C4-C5-C6-C7 108°; C5-C6-C7-C8 168°; C6-C7-C8-C9 67°; C7-C8-C9-O10 83°; C6-C7-C11-C12 172°; hydrogen bond O13-H···O10 2.06 Å, 0.71
- 4: C4-C5-C6-C7 87°; C5-C6-C7-C8 -63°; C6-C7-C8-C9 -64°; C7-C8-C9-O10 120°; C6-C7-C11-C12 65°, 0.84
- 5: C4-C5-C6-C7 -72°; C5-C6-C7-C8 167°; C6-C7-C8-C9 -72°; C7-C8-C9-O10 -7°; C6-C7-C11-C12 164°, 1.07

## Cc1ccc(C[C@@H](CC=O)c2ccco2)cc1

- 1: C4-C5-C6-C7 101°; C5-C6-C7-C8 -55°; C6-C7-C8-C9 -66°; C7-C8-C9-O10 -7°; C6-C7-C11-C12 -118°, 0.00
- 2: C4-C5-C6-C7 -86°; C5-C6-C7-C8 173°; C6-C7-C8-C9 -72°; C7-C8-C9-O10 -5°; C6-C7-C11-C12 114°, 0.06
- 3: C4-C5-C6-C7 -83°; C5-C6-C7-C8 -63°; C6-C7-C8-C9 -65°; C7-C8-C9-O10 123°; C6-C7-C11-C12 -114°, 0.81
- 4: C4-C5-C6-C7 90°; C5-C6-C7-C8 176°; C6-C7-C8-C9 -164°; C7-C8-C9-O10 12°; C6-C7-C11-C12 118°, 0.84
- 5: C4-C5-C6-C7 68°; C5-C6-C7-C8 63°; C6-C7-C8-C9 -163°; C7-C8-C9-O10 10°; C6-C7-C11-C12 123°, 0.97

## Cc1ccc(C[C@@H](CF)CC=O)cc1

- 1: C4-C5-C6-C7 76°; C5-C6-C7-C8 66°; C6-C7-C8-F9 64°; C6-C7-C10-C11 73°; C7-C10-C11-O12 7°, 0.00
- 2: C4-C5-C6-C7 -68°; C5-C6-C7-C8 174°; C6-C7-C8-F9 63°; C6-C7-C10-C11 165°; C7-C10-C11-O12 -4°, 0.03
- 3: C4-C5-C6-C7 111°; C5-C6-C7-C8 175°; C6-C7-C8-F9 -59°; C6-C7-C10-C11 166°; C7-C10-C11-O12 -4°, 0.89
- 4: C4-C5-C6-C7 107°; C5-C6-C7-C8 180°; C6-C7-C8-F9 -65°; C6-C7-C10-C11 -61°; C7-C10-C11-O12 -6°, 1.07
- 5: C4-C5-C6-C7 92°; C5-C6-C7-C8 -60°; C6-C7-C8-F9 -172°; C6-C7-C10-C11 66°; C7-C10-C11-O12 -114°, 1.26

## N#C[C@@H](CC=O)CCc1ccccc1

- 1: C2-C3-C4-C5 -165°; C3-C4-C5-O6 5°; C2-C3-C7-C8 57°; C3-C7-C8-C9 56°; C7-C8-C9-C10 -108°, 0.00
- 2: C2-C3-C4-C5 -172°; C3-C4-C5-O6 10°; C2-C3-C7-C8 -53°; C3-C7-C8-C9 -66°; C7-C8-C9-C10 118°, 0.49
- 3: C2-C3-C4-C5 -163°; C3-C4-C5-O6 6°; C2-C3-C7-C8 64°; C3-C7-C8-C9 -179°; C7-C8-C9-C10 -82°, 0.63
- 4: C2-C3-C4-C5 -70°; C3-C4-C5-O6 -9°; C2-C3-C7-C8 60°; C3-C7-C8-C9 179°; C7-C8-C9-C10 88°, 1.62
- 5: C2-C3-C4-C5 -167°; C3-C4-C5-O6 7°; C2-C3-C7-C8 -63°; C3-C7-C8-C9 174°; C7-C8-C9-C10 -98°, 1.64